## Geometry and vibrations of C[C@H]1CCNC[C@@H](B(O)O)C1, C7H16BNO2, calculated (isolated molecules, Å, at the energy minimum)

Frequencies (harmonic, cm-1): 44, 78, 114, 189, 202, 232, 260, 284, 328, 351, 354, 418, 437, 498, 536, 588, 653, 699, 744, 805, 820, 854, 883, 907, 927, 936, 982, 996, 1024, 1039, 1058, 1092, 1112, 1134, 1155, 1170, 1192, 1208, 1248, 1272, 1289, 1319, 1328, 1346, 1353, 1371, 1394, 1407, 1408, 1416, 1433, 1454, 1477, 1485, 1501, 1504, 1506, 1508, 1515, 2957, 2982, 3003, 3014, 3021, 3027, 3045, 3063, 3064, 3071, 3076, 3099, 3112, 3525, 3554, 3846
Zero-point energy: 152.0 kcal/mol
Entropy at 298.15 K (vibrations below 60 cm^-1 counted as 60): 429.6 J/(mol K)
Rotational constants (GHz): 1.562, 0.808, 0.628

27
C[C@H]1CCNC[C@@H](B(O)O)C1 C7H16BNO2
H 3.578 2.391 -0.930
O 2.313 0.528 -1.739
H 1.218 -2.435 -1.001
C -1.327 0.255 0.645
H 1.696 -0.225 -1.781
H -1.211 -0.339 1.558
H 1.672 0.680 1.613
N 0.732 -1.584 -0.748
H -0.114 1.972 1.092
C 1.308 0.431 0.614
O 3.077 2.101 -0.164
H -0.971 -2.463 -1.543
B 2.285 1.033 -0.475
H 2.310 -1.463 0.612
H -1.521 -0.100 -1.459
C 1.285 -1.097 0.526
H 0.727 -1.527 1.367
H -0.161 1.521 -0.588
H -2.675 1.788 -0.067
C -0.076 1.110 0.423
C -1.589 -0.684 -0.537
H -2.617 -1.052 -0.471
C -2.532 1.174 0.825
H -2.394 1.845 1.672
H -3.445 0.602 0.987
H -0.877 -2.557 0.217
C -0.693 -1.904 -0.649